Isomers, computed (isolated molecules, 298.15 K)

C3H4F3NO2 (±0.19 kcal/mol)

isomer,relative enthalpy (kcal/mol)
N[C@@H]1O[C@@H]1OC(F)(F)F,0.0
N[C@@H]1O[C@H]1OC(F)(F)F,0.5

C7H5NO2 (±0.5 kcal/mol)

isomer,relative enthalpy (kcal/mol)
C#C[C@@H]1C(=O)OC[C@H]1C#N,0.0
C#C[C@@H]1C[C@@H](C#N)C(=O)O1,0.1
C#C[C@@H]1COC(=O)[C@H]1C#N,0.1
N#C[C@@H]1O[C@H]1c1ccco1,7.0
C#C/C=C/C(=O)OCC#N,11.8
C#CCOC(=O)/C=C/C#N,12.8
[O-][N+]#COc1ccccc1,41.4
C#C/C=N\OC(=O)CC#C,73.9

C9H17NO3S (±0.6 kcal/mol)

isomer,relative enthalpy (kcal/mol)
NC[C@@H](OC(=O)O)[C@H]1CCC[C@@H](S)C1,0.0
CO[C@@]12CCC[C@]1(S(C)(=O)=O)CCN2,36.0
CC1(/C(=N\O)S(C)(=O)=O)CCCCC1,64.8

C7H9NO2 (±0.5 kcal/mol)

isomer,relative enthalpy (kcal/mol)
C/C(=C\CC#N)CC(=O)O,0.0
C=C/C=C(\C=O)NC(C)=O,11.4
CN(C)c1cc(=O)cco1,20.1
CC(=O)C/C=C/C=N/C=O,22.2
N#CCOC(=O)CC1CC1,23.2
CN(C)c1cocc1C=O,31.5
C=C[C@@H](CC(C)=O)OC#N,35.1
C#CN1C[C@@H](CO)CC1=O,39.0
C#C/C=C\OCNC(C)=O,46.0
CC#C[C@@H]1O[C@@H]1NC(C)=O,49.3
C#CCCOCOCC#N,65.5
C/C=C/C=C/C=C/[N+](=O)[O-],87.6

C13H17F2N3O (±0.3 kcal/mol)

isomer,relative enthalpy (kcal/mol)
CC(=O)N[C@@H]1[C@H](NN)Cc2ccccc2[C@H]1C(F)F,0.0
CC(=O)N[C@@H]1[C@@H](C(F)F)c2ccccc2C[C@H]1NN,1.4
CC(=O)N[C@H]1[C@@H](C(F)F)c2ccccc2C[C@H]1NN,2.0
CC(=O)N[C@@H]1[C@@H](NN)Cc2ccccc2[C@@H]1C(F)F,2.1

C15H17NO2 (±0.3 kcal/mol)

isomer,relative enthalpy (kcal/mol)
Cc1ccc([C@@H](O)[C@H](O)Cc2ccncc2)cc1,0.0
Cc1ccc([C@@H](O)[C@@H](O)Cc2ccncc2)cc1,1.0